## Clusters of 5 molecules of hydrogen fluoride (±0.5 kJ/mol), computed

hydrogen bonds,shape,relative energy (kJ/mol)
5,flat,0
5,flat,29
4,round,35
4,flat,38
6,flat,50
4,flat,64

Lowest (Å):
F (1.96, -0.48, -0.98); H (1.16, -0.92, -1.24); F (-0.79, 1.04, 1.54); H (0.14, 1.12, 1.35); F (-0.24, -1.53, -1.52); H (-0.93, -1.21, -0.96); F (1.62, 1.11, 0.91); H (1.82, 0.53, 0.19); F (-1.94, -0.58, 0.04); H (-1.56, 0.05, 0.64)


## Clusters of 6 molecules of methanol (from a machine-learned potential, ±0.1 kcal/mol)

| hydrogen bonds | shape | relative energy (kcal/mol) |
| --- | --- | --- |
| 6 | compact | 0.0 |
| 6 | compact | 0.1 |
| 6 | compact | 1.4 |
| 6 | round | 1.6 |
| 6 | compact | 1.8 |
| 6 | compact | 2.6 |
| 6 | compact | 2.8 |
| 6 | round | 3.2 |
| 6 | round | 3.6 |
| 6 | compact | 4.6 |
| 6 | compact | 5.3 |
| 5 | compact | 5.9 |

Lowest (Å):
C -0.942 -2.252 0.655
O -1.061 -1.102 1.479
C -0.812 -1.076 -3.237
O 0.038 -0.240 -2.474
C -0.305 2.490 -0.533
O -1.270 1.795 -1.311
C 2.385 -0.664 2.422
O 1.454 -0.097 1.515
C 3.219 0.317 -1.614
O 2.266 -0.544 -1.013
C -3.575 1.298 1.550
O -2.882 0.627 0.513
H -0.465 -2.013 -0.297
H -1.946 -2.623 0.461
H -0.371 -3.036 1.153
H -0.170 -0.710 1.564
H -1.612 -1.499 -2.627
H -0.210 -1.889 -3.634
H -1.256 -0.531 -4.070
H -0.491 0.496 -2.100
H -0.747 3.363 -0.050
H 0.477 2.830 -1.208
H 0.141 1.848 0.229
H -1.937 1.436 -0.693
H 2.593 -1.708 2.183
H 1.952 -0.612 3.417
H 3.324 -0.108 2.421
H 1.792 -0.228 0.605
H 3.486 -0.030 -2.612
H 4.110 0.310 -0.992
H 2.847 1.341 -1.685
H 1.462 -0.535 -1.568
H -4.189 0.605 2.126
H -4.224 2.038 1.090
H -2.889 1.808 2.229
H -2.251 -0.004 0.915